Computed conformers (isolated molecules, atoms numbered as in the SMILES, hydrogens last, from a machine-learned potential, ±0.4 kJ/mol):

**NCc1nc2ccccc2[nH]1**

conformer	shape	ΔE (kJ/mol)
1	H12-N1-C2-C3 165°; N1-C2-C3-N4 154°	0.0
2	H12-N1-C2-C3 -58°; N1-C2-C3-N4 0°	7.7

**Nc1ccc2nc(C(=O)O)[nH]c2c1**

conformer	shape	ΔE (kJ/mol)
1	H14-N1-C2-C3 -28°; N6-C7-C8-O9 179°; C7-C8-O10-H18 0°; hydrogen bond O10-H···N6 2.15 Å	0.0
2	H14-N1-C2-C3 -28°; N6-C7-C8-O9 -180°; C7-C8-O10-H18 -180°	11.5
3	H14-N1-C2-C3 -27°; N6-C7-C8-O9 1°; C7-C8-O10-H18 180°	20.3

**Nc1ccc2nc(CO)[nH]c2c1**

conformer	shape	ΔE (kJ/mol)
1	H13-N1-C2-C3 -156°; N6-C7-C8-O9 -143°; C7-C8-O9-H19 69°	0.0
2	H13-N1-C2-C3 -28°; N6-C7-C8-O9 180°; C7-C8-O9-H19 180°	1.9

**Nc1ccc2nc(Cc3ccccc3)[nH]c2c1**

conformer	shape	ΔE (kJ/mol)
1	H18-N1-C2-C3 156°; N6-C7-C8-C9 136°; C7-C8-C9-C10 111°	0.0
2	H18-N1-C2-C3 -155°; N6-C7-C8-C9 154°; C7-C8-C9-C10 103°	0.1
3	H18-N1-C2-C3 29°; N6-C7-C8-C9 -134°; C7-C8-C9-C10 -123°	0.2
4	H18-N1-C2-C3 156°; N6-C7-C8-C9 -129°; C7-C8-C9-C10 55°	0.4
5	H18-N1-C2-C3 156°; N6-C7-C8-C9 126°; C7-C8-C9-C10 128°	0.4

**Nc1nc2ccc(C=O)cc2[nH]1**

conformer	shape	ΔE (kJ/mol)
1	H13-N1-C2-N3 143°; C6-C7-C8-O9 -180°	0.0
2	H13-N1-C2-N3 -12°; C6-C7-C8-O9 0°	3.3

19
Nc1nc2ccc(C=O)cc2[nH]1 conformer 1, 0.0 kJ/mol
N 3.1462 2.1614 -0.1151
C 1.9386 1.5091 -0.0764
N 0.7913 2.0415 -0.4029
C -0.1155 0.9995 -0.2981
C -1.4877 0.9938 -0.5291
C -2.1664 -0.2020 -0.3400
C -1.5037 -1.3674 0.0723
C -2.2807 -2.6031 0.2556
O -1.8142 -3.6646 0.6096
C -0.1277 -1.3751 0.3142
C 0.5345 -0.1822 0.1188
N 1.8633 0.1859 0.2669
H 3.7855 1.9281 0.6263
H 3.0285 3.1551 -0.2259
H -1.9946 1.8931 -0.8455
H -3.2340 -0.2477 -0.5131
H -3.3611 -2.5070 0.0447
H 0.3552 -2.2871 0.6367
H 2.6425 -0.4314 0.4010

19
Nc1nc2ccc(C=O)cc2[nH]1 conformer 2, 3.3 kJ/mol
N 0.5758 -2.9023 -2.4157
C 0.4253 -1.9451 -1.4410
N 0.4418 -2.1761 -0.1556
C 0.1617 -0.9477 0.4203
C 0.0538 -0.6046 1.7690
C -0.2293 0.7126 2.0834
C -0.4015 1.6818 1.0800
C -0.6994 3.0771 1.4413
O -0.8156 3.4908 2.5736
C -0.2909 1.3552 -0.2718
C -0.0111 0.0347 -0.5716
N 0.1796 -0.6388 -1.7693
H 0.8964 -3.7752 -2.0292
H 1.1144 -2.6172 -3.2167
H 0.1877 -1.3541 2.5350
H -0.3244 1.0306 3.1117
H -0.8167 3.7619 0.5803
H -0.4204 2.1125 -1.0349
H -0.0272 -0.2959 -2.6887

**Nc1nc2ccc(Cc3ccccc3)cc2[nH]1**

conformer	shape	ΔE (kJ/mol)
1	H18-N1-C2-N3 10°; C6-C7-C8-C9 -148°; C7-C8-C9-C10 71°	0.0
2	H18-N1-C2-N3 137°; C6-C7-C8-C9 119°; C7-C8-C9-C10 -51°	0.2
3	H18-N1-C2-N3 -11°; C6-C7-C8-C9 -115°; C7-C8-C9-C10 -116°	0.6
4	H18-N1-C2-N3 -10°; C6-C7-C8-C9 66°; C7-C8-C9-C10 64°	1.4
5	H18-N1-C2-N3 -9°; C6-C7-C8-C9 -49°; C7-C8-C9-C10 117°	1.5